## Reaction energies, computed (isolated molecules, 298.15 K, from a machine-learned potential, ±3 kJ/mol)

| reaction | type | ΔH (kJ/mol) |
| --- | --- | --- |
| Cc1cccc(OCC(C)C)c1 + chlorine, ClCl → Cc1cccc(OCC(C)(C)Cl)c1 + hydrogen chloride, Cl | chlorination of a saturated carbon | -138 |
| Cc1cccc(OCC(C)C)c1 + chlorine, ClCl → Cc1cc(OCC(C)C)ccc1Cl + hydrogen chloride, Cl | chlorination of the aromatic ring | -126 |
| COC(=O)C1CCC(N(C)C)C1 + methane, C → CC1CCC(N(C)C)C1 + methyl formate, COC=O | exchange of groups with methane | 39 |
| COC(=O)C1CCC(N(C)C)C1 + chlorine, ClCl → COC(=O)C1CCC(N(C)C)C1Cl + hydrogen chloride, Cl | chlorination of a saturated carbon | -124 |